Tautomeric equilibria, calculated (isolated molecules, 298.15 K, from a machine-learned potential, ±0.5 kcal/mol):

tautomer A,tautomer B,ΔH (A to B) (kcal/mol),ΔG (A to B) (kcal/mol)
COOC(=O)Cc1ccccc1,COOC(O)=Cc1ccccc1,18.5,18.3
COC(=O)CNS(=O)(=O)CO,COC(O)=CNS(=O)(=O)CO,28.8,28.3
CC(=O)C1CCCC(C2CC2)O1,CC(O)=C1CCCC(C2CC2)O1,7.7,8.0
CC(=O)C1CCCC(C2CC2)O1,C=C(O)C1CCCC(C2CC2)O1,10.8,11.3
CC(=O)NCSC(=O)COC(C)=O,C=C(O)OC=C(O)SCNC(C)=O,42.9,44.9
CC(=O)NCSC(=O)COC(C)=O,C=C(O)OCC(=O)SCNC(C)=O,28.3,28.2
CC(=O)NCSC(=O)COC(C)=O,CC(=O)OCC(=O)SCN=C(C)O,12.7,13.3
CC(=O)NCSC(=O)COC(C)=O,C=C(O)NCSC(=O)COC(=C)O,58.8,59.6
CCCC(=O)CC(C)=O,C=C(O)CC(O)=CCC,21.6,22.2
CCCC(=O)CC(C)=O,CCC=C(O)C=C(C)O,14.8,15.3
CCCC(=O)CC(C)=O,CCCC(O)=CC(C)=O,-3.1,-2.5
CCCC(=O)CC(C)=O,CCCC(=O)C=C(C)O,-3.3,-2.1
COC1CCN(c2ccccc2)C(=O)C1,COC1C=C(O)N(c2ccccc2)CC1,20.5,20.4
NCC(C=O)NC(=O)c1ccccc1,NCC(=CO)NC(=O)c1ccccc1,2.0,2.9
NCC(C=O)NC(=O)c1ccccc1,NCC(C=O)N=C(O)c1ccccc1,10.5,10.8
NCC(C=O)NC(=O)c1ccccc1,NCC(=CO)N=C(O)c1ccccc1,9.6,10.9
C=Cc1c[nH]c(SC)n1,CC=C1C=NC(SC)=N1,5.8,5.9
C=Cc1c[nH]c(SC)n1,C=Cc1cnc(SC)[nH]1,0.1,0.0
CS(=O)(=O)CNC(=O)CC1CC1,CS(=O)(=O)CN=C(O)CC1CC1,12.0,12.6
CS(=O)(=O)CNC(=O)CC1CC1,CS(=O)(=O)CNC(O)=CC1CC1,23.7,24.0
NC(=O)C=CC(=O)O,N=C(O)C=CC(=O)O,10.6,11.5
CC(=O)NC1C=C(C(C)=O)C1,C=C(O)NC1C=C(C(C)=O)C1,23.5,24.5
CC(=O)NC1C=C(C(C)=O)C1,C=C(O)C1=CC(N=C(C)O)C1,22.8,23.7
CC(=O)NC1C=C(C(C)=O)C1,CC(=O)C1=CC(N=C(C)O)C1,12.6,13.0
CC(=O)NC1C=C(C(C)=O)C1,C=C(O)C1=CC(NC(C)=O)C1,9.1,10.0
c1ncc(C2CC2)[nH]1,c1nc(C2CC2)c[nH]1,0.4,0.5